Conformers, calculated (gas phase, atoms numbered as in the SMILES, hydrogens last, from a machine-learned potential, ±0.1 kcal/mol)

O=C(O)[C@H](N[C@@H]1CO1)B(O)O

conformer,shape,energy above the lowest (kcal/mol)
1,O1-C2-O3-H12 -177°; O1-C2-C4-N5 -178°; C2-C4-N5-C6 109°; C4-N5-C6-C7 -79°; C2-C4-B9-O10 -36°; hydrogen bond O3-H···N5 1.90 Å; hydrogen bond O10-H···O1 2.00 Å,0.00
2,O1-C2-O3-H12 0°; O1-C2-C4-N5 175°; C2-C4-N5-C6 81°; C4-N5-C6-C7 141°; C2-C4-B9-O10 -32°; hydrogen bond N5-H···O11 2.25 Å; hydrogen bond O10-H···O1 1.95 Å,0.54
3,O1-C2-O3-H12 3°; O1-C2-C4-N5 10°; C2-C4-N5-C6 141°; C4-N5-C6-C7 156°; C2-C4-B9-O10 -32°; hydrogen bond O11-H···O8 1.92 Å,2.41

C=C[C@H](S)OC/C=C/CCO

conformer,shape,energy above the lowest (kcal/mol)
1,C1-C2-C3-S4 122°; C2-C3-S4-H16 -52°; C2-C3-O5-C6 -169°; C3-O5-C6-C7 66°; O5-C6-C7-C8 -119°,0.00
2,C1-C2-C3-S4 -110°; C2-C3-S4-H16 -56°; C2-C3-O5-C6 -164°; C3-O5-C6-C7 69°; O5-C6-C7-C8 -108°,0.07
3,C1-C2-C3-S4 -109°; C2-C3-S4-H16 -51°; C2-C3-O5-C6 -168°; C3-O5-C6-C7 -180°; O5-C6-C7-C8 -3°,0.29
4,C1-C2-C3-S4 -15°; C2-C3-S4-H16 -57°; C2-C3-O5-C6 -163°; C3-O5-C6-C7 72°; O5-C6-C7-C8 -119°,0.30
5,C1-C2-C3-S4 121°; C2-C3-S4-H16 -51°; C2-C3-O5-C6 -168°; C3-O5-C6-C7 172°; O5-C6-C7-C8 124°,0.51

CC(=O)N/C(CC(C)C)=N\O

conformer,shape,energy above the lowest (kcal/mol)
1,C1-C2-N4-C5 -174°; C2-N4-C5-C6 -15°; N4-C5-C6-C7 -69°; C5-C6-C7-C8 173°; C5-N10-O11-H25 179°,0.00
2,C1-C2-N4-C5 -176°; C2-N4-C5-C6 -15°; N4-C5-C6-C7 -68°; C5-C6-C7-C8 176°; C5-N10-O11-H25 179°,0.10
3,C1-C2-N4-C5 180°; C2-N4-C5-C6 -12°; N4-C5-C6-C7 -90°; C5-C6-C7-C8 59°; C5-N10-O11-H25 -179°,1.70
4,C1-C2-N4-C5 178°; C2-N4-C5-C6 -6°; N4-C5-C6-C7 -171°; C5-C6-C7-C8 72°; C5-N10-O11-H25 179°,1.82
5,C1-C2-N4-C5 174°; C2-N4-C5-C6 21°; N4-C5-C6-C7 83°; C5-C6-C7-C8 -64°; C5-N10-O11-H25 180°,2.27